Conformers (calculated, gas phase, atoms numbered as in the SMILES, hydrogens last, from a machine-learned potential, ±0.004 eV)

C=C/C=C\CO[C@@H](C=C)C(F)F

conformer: shape | relative energy (eV)
- 1: C1-C2-C3-C4 179°; C3-C4-C5-O6 -117°; C4-C5-O6-C7 72°; C5-O6-C7-C8 71°; O6-C7-C8-C9 -127° | 0.000
- 2: C1-C2-C3-C4 180°; C3-C4-C5-O6 117°; C4-C5-O6-C7 -69°; C5-O6-C7-C8 142°; O6-C7-C8-C9 -4° | 0.003
- 3: C1-C2-C3-C4 178°; C3-C4-C5-O6 134°; C4-C5-O6-C7 178°; C5-O6-C7-C8 70°; O6-C7-C8-C9 -124° | 0.063
- 4: C1-C2-C3-C4 178°; C3-C4-C5-O6 128°; C4-C5-O6-C7 -175°; C5-O6-C7-C8 82°; O6-C7-C8-C9 9° | 0.081
- 5: C1-C2-C3-C4 -180°; C3-C4-C5-O6 120°; C4-C5-O6-C7 -71°; C5-O6-C7-C8 142°; O6-C7-C8-C9 -7° | 0.102

C/N=C(\CCCO)c1ccc(C)cc1

- 1: N2-C3-C4-C5 79°; C3-C4-C5-C6 55°; C4-C5-C6-O7 59°; C5-C6-O7-H24 -86°; N2-C3-C8-C9 153° | 0.000
- 2: N2-C3-C4-C5 112°; C3-C4-C5-C6 -63°; C4-C5-C6-O7 -64°; C5-C6-O7-H24 -179°; N2-C3-C8-C9 -18° | 0.001
- 3: N2-C3-C4-C5 96°; C3-C4-C5-C6 171°; C4-C5-C6-O7 -64°; C5-C6-O7-H24 176°; N2-C3-C8-C9 -176° | 0.012
- 4: N2-C3-C4-C5 93°; C3-C4-C5-C6 -179°; C4-C5-C6-O7 63°; C5-C6-O7-H24 -178°; N2-C3-C8-C9 4° | 0.025
- 5: N2-C3-C4-C5 -73°; C3-C4-C5-C6 -70°; C4-C5-C6-O7 -63°; C5-C6-O7-H24 -67°; N2-C3-C8-C9 163° | 0.026